Bond strengths of C#Cc1cc(C)cc(C(=O)OC)c1, computed (gas phase, 298.15 K, ±0.02 eV)

bond: radicals formed | bond dissociation enthalpy (eV)
C-C: [C]#C + COC(=O)c1c[c]cc(C)c1 | 6.055
C-C: C#Cc1c[c]cc(C(=O)OC)c1 + methyl radical, [CH3] | 4.511
C-C: C#Cc1c[c]cc(C)c1 + CO[C]=O | 4.669
C-O: C#Cc1cc(C)cc([C]=O)c1 + methoxy radical, C[O] | 4.369
C-O: C#Cc1cc(C)cc(C([O])=O)c1 + methyl radical, [CH3] | 3.808
C-H: [C]#Cc1cc(C)cc(C(=O)OC)c1 + hydrogen atom, [H] | 5.681
C-H: C#Cc1[c]c(C)cc(C(=O)OC)c1 + hydrogen atom, [H] | 4.940
C-H: C#Cc1cc([CH2])cc(C(=O)OC)c1 + hydrogen atom, [H] | 3.912
C-H: C#Cc1cc(C)[c]c(C(=O)OC)c1 + hydrogen atom, [H] | 4.943
C-H: C#Cc1cc(C)cc(C(=O)O[CH2])c1 + hydrogen atom, [H] | 4.302
C-H: C#Cc1[c]c(C(=O)OC)cc(C)c1 + hydrogen atom, [H] | 4.998